Computed positions (Å), relaxed molecules. Atoms in the order of the SMILES, hydrogens last

atom x y z
C1 -1.449 3.450 -0.433
C2 -0.302 3.936 0.437
C3 0.234 2.888 1.377
C4 -0.226 1.668 1.469
C5 -0.679 0.435 1.533
C6 -0.179 -0.686 0.723
C7 -0.732 -1.955 0.886
C8 -0.281 -3.032 0.130
C9 0.735 -2.874 -0.808
C10 1.245 -4.036 -1.612
C11 1.286 -1.599 -0.970
C12 0.840 -0.523 -0.220
H13 -2.287 3.121 0.179
H14 -1.141 2.605 -1.049
H15 -1.796 4.245 -1.091
H16 0.522 4.286 -0.189
H17 -0.618 4.800 1.026
H18 1.060 3.176 2.020
H19 -1.478 0.211 2.232
H20 -1.525 -2.100 1.608
H21 -0.726 -4.008 0.271
H22 1.397 -3.755 -2.653
H23 2.201 -4.388 -1.224
H24 0.546 -4.870 -1.582
H25 2.074 -1.451 -1.698
H26 1.279 0.456 -0.362

Bonds of each atom but hydrogen, with their lengths:
C1: C2 1.519, H13 1.089, H14 1.090, H15 1.089
C2: C1 1.519, C3 1.506, H16 1.092, H17 1.092
C3: C2 1.506, C4 1.307, H18 1.086
C4: C3 1.307, C5 1.315
C5: C4 1.315, C6 1.471, H19 1.085
C6: C5 1.471, C7 1.394, C12 1.398
C7: C6 1.394, C8 1.391, H20 1.082
C8: C7 1.391, C9 1.392, H21 1.082
C9: C8 1.392, C10 1.502, C11 1.398
C10: C9 1.502, H22 1.089, H23 1.090, H24 1.089
C11: C9 1.398, C12 1.385, H25 1.083
C12: C6 1.398, C11 1.385, H26 1.082

Double bonds: C3=C4, C4=C5
Aromatic bonds: C6:C7, C6:C12, C7:C8, C8:C9, C9:C11, C11:C12

SMILES: CCC=C=Cc1ccc(C)cc1


atom x y z
C1 -2.664 1.802 -0.780
C2 -1.168 1.545 -0.889
C3 -0.692 0.413 0.014
C4 0.778 0.104 -0.214
N5 1.296 -0.898 0.697
C6 2.742 -0.961 0.594
C7 0.724 -2.208 0.444
N8 -0.816 0.885 1.417
O9 -1.583 0.235 2.085
H10 -2.967 2.607 -1.446
H11 -2.944 2.084 0.234
H12 -3.232 0.910 -1.046
H13 -0.608 2.448 -0.637
H14 -0.905 1.284 -1.916
H15 -1.325 -0.469 -0.108
H16 0.910 -0.194 -1.270
H17 1.345 1.025 -0.062
H18 3.128 -1.682 1.312
H19 3.078 -1.262 -0.411
H20 3.171 0.014 0.821
H21 0.895 -2.542 -0.592
H22 -0.346 -2.204 0.637
H23 1.181 -2.932 1.116

Bonds of each atom but hydrogen, with their lengths:
C1: C2 1.522, H10 1.088, H11 1.089, H12 1.090
C2: C1 1.522, C3 1.524, H13 1.092, H14 1.092
C3: C2 1.524, C4 1.519, N8 1.485, H15 1.092
C4: C3 1.519, N5 1.450, H16 1.105, H17 1.092
N5: C4 1.450, C6 1.451, C7 1.452
C6: N5 1.451, H18 1.088, H19 1.102, H20 1.089
C7: N5 1.452, H21 1.102, H22 1.087, H23 1.088
N8: C3 1.485, O9 1.207
O9: N8 1.207

Double bond: N8=O9

C3 [C@@H]: H15, C4, N8 clockwise seen from C2

SMILES: CC[C@@H](CN(C)C)N=O


atom x y z
N1 3.029 -3.270 -2.107
C2 1.992 -2.760 -2.085
C3 0.692 -2.101 -1.994
C4 0.683 -1.007 -0.912
N5 1.045 -1.609 0.356
C6 1.612 0.075 -1.328
N7 2.328 0.927 -1.645
C8 -0.742 -0.428 -0.819
C9 -0.903 0.599 0.267
C10 -0.578 1.937 0.043
C11 -0.699 2.882 1.054
C12 -1.155 2.467 2.293
F13 -1.280 3.374 3.273
C14 -1.493 1.152 2.554
C15 -1.362 0.221 1.530
H16 -0.057 -2.843 -1.722
H17 0.435 -1.676 -2.964
H18 1.987 -1.983 0.321
H19 1.017 -0.915 1.093
H20 -1.003 0.002 -1.788
H21 -1.405 -1.273 -0.630
H22 -0.218 2.248 -0.928
H23 -0.450 3.920 0.894
H24 -1.852 0.874 3.534
H25 -1.624 -0.812 1.714

Bonds of each atom but hydrogen, with their lengths:
N1: C2 1.156
C2: N1 1.156, C3 1.460
C3: C2 1.460, C4 1.539, H16 1.089, H17 1.090
C4: C3 1.539, N5 1.450, C6 1.486, C8 1.541
N5: C4 1.450, H18 1.014, H19 1.013
C6: C4 1.486, N7 1.157
N7: C6 1.157
C8: C4 1.541, C9 1.503, H20 1.092, H21 1.091
C9: C8 1.503, C10 1.395, C15 1.396
C10: C9 1.395, C11 1.389, H22 1.081
C11: C10 1.389, C12 1.384, H23 1.079
C12: C11 1.384, F13 1.341, C14 1.383
F13: C12 1.341
C14: C12 1.383, C15 1.390, H24 1.080
C15: C9 1.396, C14 1.390, H25 1.081

Triple bonds: N1#C2, C6#N7
Aromatic bonds: C9:C10, C9:C15, C10:C11, C11:C12, C12:C14, C14:C15

SMILES: N#CC[C@@](N)(C#N)Cc1ccc(F)cc1